Reaction energies (calculated, isolated molecules, 298.15 K, ±0.4 to 0.9 kcal/mol)

reaction	type	ΔH (kcal/mol)	ΔG (kcal/mol)	log10 K
NC(=O)C(=S)CCC(=O)O = N#CC(=S)CCC(=O)O + O (water)	reverse of the addition of water to the C≡N bond	21.7	10.6	-7.8
CCCC(=O)O + N#CC=S = N#CC(=S)CCC(=O)O + C (methane)	reverse of the exchange of groups with methane	-9.3	-6.9	5.1
CNC(=O)CCC(=S)C#N + O (water) = N#CC(=S)CCC(=O)O + CN (methylamine)	reverse of the condensation of the acid with methylamine	6.1	5.7	-4.2
CC#N (acetonitrile) + O=C(O)CCC=S = N#CC(=S)CCC(=O)O + C (methane)	reverse of the exchange of groups with methane	-0.9	0.8	-0.6
COC(=O)CCC(=S)C#N + O (water) = N#CC(=S)CCC(=O)O + CO (methanol)	reverse of the esterification with methanol	4.1	2.9	-2.1
N#CC(=S)C(Cl)CC(=O)O + Cl (hydrogen chloride) = N#CC(=S)CCC(=O)O + ClCl (chlorine)	reverse of the chlorination of a saturated carbon	25.1	24.5	-18.0
N#CC(=S)CC(Cl)C(=O)O + Cl (hydrogen chloride) = N#CC(=S)CCC(=O)O + ClCl (chlorine)	reverse of the chlorination of a saturated carbon	22.0	21.6	-15.8
CCC(=S)C#N + O=C=O (carbon dioxide) = N#CC(=S)CCC(=O)O	reverse of the loss of carbon dioxide	6.6	17.7	-13.0
NC(=O)CC(=S)CC1CO1 = N#CCC(=S)CC1CO1 + O (water)	reverse of the addition of water to the C≡N bond	19.4	8.1	-6.0
N#CCC(=S)CC1OC1Cl + Cl (hydrogen chloride) = N#CCC(=S)CC1CO1 + ClCl (chlorine)	reverse of the chlorination of a saturated carbon	29.6	29.1	-21.4
CCC#N + S=CCC1CO1 = N#CCC(=S)CC1CO1 + C (methane)	reverse of the exchange of groups with methane	-5.6	-3.0	2.2
N#CCC(=S)CC(O)CO = N#CCC(=S)CC1CO1 + O (water)	reverse of the opening of the epoxide with water	23.2	12.6	-9.2
N#CCC(=S)C(Cl)C1CO1 + Cl (hydrogen chloride) = N#CCC(=S)CC1CO1 + ClCl (chlorine)	reverse of the chlorination of a saturated carbon	24.9	24.4	-17.9
CC#N (acetonitrile) + CC(=S)CC1CO1 = N#CCC(=S)CC1CO1 + C (methane)	reverse of the exchange of groups with methane	1.1	2.5	-1.9
CC(=S)CC(F)(F)F + NC=O (formamide) = NC(=O)C(=S)CC(F)(F)F + C (methane)	reverse of the exchange of groups with methane	-6.3	-3.6	2.6
CC(=S)C(N)=O + CC(F)(F)F = NC(=O)C(=S)CC(F)(F)F + C (methane)	reverse of the exchange of groups with methane	3.2	5.1	-3.7
N (ammonia) + O=C(O)C(=S)CC(F)(F)F = NC(=O)C(=S)CC(F)(F)F + O (water)	reverse of the hydrolysis of the C(=O)-N bond	-5.4	-5.7	4.2
NC(=O)C(=S)C(Cl)C(F)(F)F + Cl (hydrogen chloride) = NC(=O)C(=S)CC(F)(F)F + ClCl (chlorine)	reverse of the chlorination of a saturated carbon	21.8	21.0	-15.4
N (ammonia) + O=C(O)C(=S)COC(F)(F)F = NC(=O)C(=S)COC(F)(F)F + O (water)	reverse of the hydrolysis of the C(=O)-N bond	-5.3	-5.7	4.2
CC(N)=O (acetamide) + FC(F)(F)OCC=S = NC(=O)C(=S)COC(F)(F)F + C (methane)	reverse of the exchange of groups with methane	-6.4	-2.2	1.6
CC(=S)COC(F)(F)F + NC=O (formamide) = NC(=O)C(=S)COC(F)(F)F + C (methane)	reverse of the exchange of groups with methane	-6.0	-3.5	2.5
NC(=O)C(=S)C(Cl)OC(F)(F)F + Cl (hydrogen chloride) = NC(=O)C(=S)COC(F)(F)F + ClCl (chlorine)	reverse of the chlorination of a saturated carbon	25.2	24.3	-17.8
NC(=O)C(Cl)C(=S)C(=O)O + Cl (hydrogen chloride) = NC(=O)CC(=S)C(=O)O + ClCl (chlorine)	reverse of the chlorination of a saturated carbon	23.3	22.7	-16.7
N (ammonia) + O=C(O)CC(=S)C(=O)O = NC(=O)CC(=S)C(=O)O + O (water)	reverse of the hydrolysis of the C(=O)-N bond	-3.3	-3.0	2.2
CCC(=S)C(=O)O + NC=O (formamide) = NC(=O)CC(=S)C(=O)O + C (methane)	reverse of the exchange of groups with methane	-8.4	-5.6	4.1
NC(=O)CC=S + O=C=O (carbon dioxide) = NC(=O)CC(=S)C(=O)O	reverse of the loss of carbon dioxide	5.5	17.5	-12.8
CCC(N)=O + O=C(O)C=S = NC(=O)CC(=S)C(=O)O + C (methane)	reverse of the exchange of groups with methane	-9.3	-5.8	4.3
COC(=O)C(=S)CC(N)=O + O (water) = NC(=O)CC(=S)C(=O)O + CO (methanol)	reverse of the esterification with methanol	2.9	2.0	-1.5
CNC(=O)C(=S)CC(N)=O + O (water) = NC(=O)CC(=S)C(=O)O + CN (methylamine)	reverse of the condensation of the acid with methylamine	11.7	11.1	-8.1
N (ammonia) + O=C(O)CC(=S)Oc1ccccc1 = NC(=O)CC(=S)Oc1ccccc1 + O (water)	reverse of the hydrolysis of the C(=O)-N bond	-2.1	-2.2	1.6
NC(=O)CC(=S)Oc1ccc(Cl)cc1 + Cl (hydrogen chloride) = NC(=O)CC(=S)Oc1ccccc1 + ClCl (chlorine)	reverse of the chlorination of the aromatic ring	27.8	27.1	-19.9
CC(=S)Oc1ccccc1 + CC(N)=O (acetamide) = NC(=O)CC(=S)Oc1ccccc1 + C (methane)	reverse of the exchange of groups with methane	-1.6	2.4	-1.8
NC(=O)CC(=S)Oc1cccc([N+](=O)[O-])c1 + O (water) = NC(=O)CC(=S)Oc1ccccc1 + O[N+](=O)[O-] (nitric acid)	reverse of the nitration of the aromatic ring with nitric acid	28.9	27.0	-19.8
NC(=O)CC(=S)Oc1ccccc1Cl + Cl (hydrogen chloride) = NC(=O)CC(=S)Oc1ccccc1 + ClCl (chlorine)	reverse of the chlorination of the aromatic ring	27.9	26.9	-19.7
CCC(N)=O + S=COc1ccccc1 = NC(=O)CC(=S)Oc1ccccc1 + C (methane)	reverse of the exchange of groups with methane	-7.9	-4.7	3.4
NC(=O)C(Cl)C(=S)Oc1ccccc1 + Cl (hydrogen chloride) = NC(=O)CC(=S)Oc1ccccc1 + ClCl (chlorine)	reverse of the chlorination of a saturated carbon	24.7	24.0	-17.6
NC(=O)CC(=S)Oc1ccccc1[N+](=O)[O-] + O (water) = NC(=O)CC(=S)Oc1ccccc1 + O[N+](=O)[O-] (nitric acid)	reverse of the nitration of the aromatic ring with nitric acid	25.4	23.2	-17.0
CCC(N)=O + S=Cc1ccccc1 = NC(=O)CC(=S)c1ccccc1 + C (methane)	reverse of the exchange of groups with methane	-6.3	-2.5	1.9
NC(=O)CC(=S)c1ccc([N+](=O)[O-])cc1 + O (water) = NC(=O)CC(=S)c1ccccc1 + O[N+](=O)[O-] (nitric acid)	reverse of the nitration of the aromatic ring with nitric acid	29.1	27.7	-20.3
NC(=O)C(Cl)C(=S)c1ccccc1 + Cl (hydrogen chloride) = NC(=O)CC(=S)c1ccccc1 + ClCl (chlorine)	reverse of the chlorination of a saturated carbon	23.6	23.2	-17.0
NC(=O)CC(=S)c1cccc(Cl)c1 + Cl (hydrogen chloride) = NC(=O)CC(=S)c1ccccc1 + ClCl (chlorine)	reverse of the chlorination of the aromatic ring	28.8	28.2	-20.7
N (ammonia) + O=C(O)CC(=S)c1ccccc1 = NC(=O)CC(=S)c1ccccc1 + O (water)	reverse of the hydrolysis of the C(=O)-N bond	-3.9	-3.8	2.8
NC(=O)CC(=S)c1ccccc1Cl + Cl (hydrogen chloride) = NC(=O)CC(=S)c1ccccc1 + ClCl (chlorine)	reverse of the chlorination of the aromatic ring	24.3	24.0	-17.6
NC(=O)CC(=S)c1cccc([N+](=O)[O-])c1 + O (water) = NC(=O)CC(=S)c1ccccc1 + O[N+](=O)[O-] (nitric acid)	reverse of the nitration of the aromatic ring with nitric acid	29.2	27.6	-20.3
Cc1ccccc1 (toluene) + NC(=O)CC=S = NC(=O)CC(=S)c1ccccc1 + C (methane)	reverse of the exchange of groups with methane	-11.1	-6.9	5.1
CC(N)=O (acetamide) + CC=S = NC(=O)CC=S + C (methane)	reverse of the exchange of groups with methane	-1.2	1.6	-1.2
N (ammonia) + O=C(O)CC=S = NC(=O)CC=S + O (water)	reverse of the hydrolysis of the C(=O)-N bond	-1.5	-1.7	1.2
CCC=S + NC=O (formamide) = NC(=O)CC=S + C (methane)	reverse of the exchange of groups with methane	-7.4	-5.4	3.9
NC(=O)C(Cl)C=S + Cl (hydrogen chloride) = NC(=O)CC=S + ClCl (chlorine)	reverse of the chlorination of a saturated carbon	25.7	24.8	-18.2
CCC(N)=S + CO (methanol) = NC(=S)CCO + C (methane)	reverse of the exchange of groups with methane	-8.4	-5.7	4.2
NC(=S)CC=O + [H][H] (hydrogen) = NC(=S)CCO	reverse of the loss of hydrogen from the alcohol	-19.2	-10.3	7.5
C=CC(N)=S + O (water) = NC(=S)CCO	reverse of the loss of water	-10.1	1.4	-1.0
NC(=S)CC(O)Cl + Cl (hydrogen chloride) = NC(=S)CCO + ClCl (chlorine)	reverse of the chlorination of a saturated carbon	34.0	33.0	-24.2
NC(=S)C(Cl)CO + Cl (hydrogen chloride) = NC(=S)CCO + ClCl (chlorine)	reverse of the chlorination of a saturated carbon	28.9	27.9	-20.5
CCCO (1-propanol) + NC=S = NC(=S)CCO + C (methane)	reverse of the exchange of groups with methane	-10.3	-7.7	5.7
NC(=S)COc1ccc([N+](=O)[O-])cc1 + O (water) = NC(=S)COc1ccccc1 + O[N+](=O)[O-] (nitric acid)	reverse of the nitration of the aromatic ring with nitric acid	30.6	29.1	-21.3
NC(=S)COc1ccc(Cl)cc1 + Cl (hydrogen chloride) = NC(=S)COc1ccccc1 + ClCl (chlorine)	reverse of the chlorination of the aromatic ring	28.7	28.2	-20.7
NC(=S)COc1cccc([N+](=O)[O-])c1 + O (water) = NC(=S)COc1ccccc1 + O[N+](=O)[O-] (nitric acid)	reverse of the nitration of the aromatic ring with nitric acid	29.7	28.1	-20.6
NC(=S)C(Cl)Oc1ccccc1 + Cl (hydrogen chloride) = NC(=S)COc1ccccc1 + ClCl (chlorine)	reverse of the chlorination of a saturated carbon	27.5	27.2	-19.9
NC(=S)COc1ccccc1Cl + Cl (hydrogen chloride) = NC(=S)COc1ccccc1 + ClCl (chlorine)	reverse of the chlorination of the aromatic ring	27.9	27.7	-20.3
CCOc1ccccc1 + NC=S = NC(=S)COc1ccccc1 + C (methane)	reverse of the exchange of groups with methane	-8.1	-5.4	4.0
NC(=S)Cc1ccc(C(F)(F)F)c([N+](=O)[O-])c1 + O (water) = NC(=S)Cc1ccc(C(F)(F)F)cc1 + O[N+](=O)[O-] (nitric acid)	reverse of the nitration of the aromatic ring with nitric acid	21.6	19.8	-14.5
NC(=S)Cc1ccc(C(F)(F)F)cc1[N+](=O)[O-] + O (water) = NC(=S)Cc1ccc(C(F)(F)F)cc1 + O[N+](=O)[O-] (nitric acid)	reverse of the nitration of the aromatic ring with nitric acid	28.3	26.1	-19.1
NC(=S)Cc1ccc(C(F)(F)F)cc1Cl + Cl (hydrogen chloride) = NC(=S)Cc1ccc(C(F)(F)F)cc1 + ClCl (chlorine)	reverse of the chlorination of the aromatic ring	29.4	28.5	-20.9
NC(=S)Cc1ccc(C(F)(F)F)c(Cl)c1 + Cl (hydrogen chloride) = NC(=S)Cc1ccc(C(F)(F)F)cc1 + ClCl (chlorine)	reverse of the chlorination of the aromatic ring	25.8	25.0	-18.3
CCc1ccc(C(F)(F)F)cc1 + NC=S = NC(=S)Cc1ccc(C(F)(F)F)cc1 + C (methane)	reverse of the exchange of groups with methane	-7.3	-4.7	3.4
NC(=S)C(Cl)c1ccc(C(F)(F)F)cc1 + Cl (hydrogen chloride) = NC(=S)Cc1ccc(C(F)(F)F)cc1 + ClCl (chlorine)	reverse of the chlorination of a saturated carbon	27.4	26.6	-19.5
NC(=S)Cc1ccc(N)cc1[N+](=O)[O-] + O (water) = NC(=S)Cc1ccc(N)cc1 + O[N+](=O)[O-] (nitric acid)	reverse of the nitration of the aromatic ring with nitric acid	30.2	28.0	-20.5
NC(=S)C(Cl)c1ccc(N)cc1 + Cl (hydrogen chloride) = NC(=S)Cc1ccc(N)cc1 + ClCl (chlorine)	reverse of the chlorination of a saturated carbon	27.6	26.7	-19.6
CCc1ccc(N)cc1 + NC=S = NC(=S)Cc1ccc(N)cc1 + C (methane)	reverse of the exchange of groups with methane	-9.3	-6.8	5.0
NC(=S)Cc1ccc(N)c([N+](=O)[O-])c1 + O (water) = NC(=S)Cc1ccc(N)cc1 + O[N+](=O)[O-] (nitric acid)	reverse of the nitration of the aromatic ring with nitric acid	31.6	29.8	-21.8
NC(=S)Cc1ccc(N)cc1Cl + Cl (hydrogen chloride) = NC(=S)Cc1ccc(N)cc1 + ClCl (chlorine)	reverse of the chlorination of the aromatic ring	30.0	29.1	-21.3
NC(=S)Cc1ccc(N)c(Cl)c1 + Cl (hydrogen chloride) = NC(=S)Cc1ccc(N)cc1 + ClCl (chlorine)	reverse of the chlorination of the aromatic ring	30.2	29.4	-21.5